Calculated enthalpies of isomers of C5H4ClF3O3 (gas phase, 298.15 K, from a machine-learned potential, ±0.2 kcal/mol)

isomer,enthalpy above the lowest of these (kcal/mol)
O=C(/C=C\[C@@H](O)Cl)OC(F)(F)F,1.5
O=C(/C=C/[C@@H](O)Cl)OC(F)(F)F,0.0